**Computed conformers (gas phase, atoms numbered as in the SMILES, hydrogens last, machine-learned potential, ±0.4 kJ/mol)**

CC(=O)OC[C@@H](CF)C(=O)O

conformer: shape, relative energy (kJ/mol)
1: C1-C2-O4-C5 179°; C2-O4-C5-C6 -93°; O4-C5-C6-C7 -59°; C5-C6-C7-F8 -61°; C5-C6-C9-O10 -95°, 0.00
2: C1-C2-O4-C5 -179°; C2-O4-C5-C6 93°; O4-C5-C6-C7 169°; C5-C6-C7-F8 -64°; C5-C6-C9-O10 -94°, 4.87
3: C1-C2-O4-C5 -178°; C2-O4-C5-C6 178°; O4-C5-C6-C7 176°; C5-C6-C7-F8 -65°; C5-C6-C9-O10 -41°, 5.18
4: C1-C2-O4-C5 179°; C2-O4-C5-C6 -179°; O4-C5-C6-C7 60°; C5-C6-C7-F8 59°; C5-C6-C9-O10 -173°, 5.64
5: C1-C2-O4-C5 180°; C2-O4-C5-C6 -178°; O4-C5-C6-C7 -61°; C5-C6-C7-F8 -165°; C5-C6-C9-O10 -111°, 5.96

CC(C)(Cl)CC#N

1: C1-C2-C5-C6 -63°, 0.00
2: C1-C2-C5-C6 -178°, 4.09

[SiH3]C/C=C/Oc1ccccc1

1: Si1-C2-C3-C4 108°; C3-C4-O5-C6 -146°; C4-O5-C6-C7 24°, 0.00
2: Si1-C2-C3-C4 -113°; C3-C4-O5-C6 -147°; C4-O5-C6-C7 -158°, 0.09
3: Si1-C2-C3-C4 -114°; C3-C4-O5-C6 1°; C4-O5-C6-C7 87°, 3.49
4: Si1-C2-C3-C4 108°; C3-C4-O5-C6 3°; C4-O5-C6-C7 -101°, 3.55

O[C@@H](c1ccccc1)[C@@]12CCCC[C@@H]1CCC2

1: H18-O1-C2-C3 52°; O1-C2-C3-C4 36°; O1-C2-C9-C10 -63°; C2 on C9 equatorial; C17 on C9 axial; C15 on C14 equatorial, 0.00
2: H18-O1-C2-C3 52°; O1-C2-C3-C4 -144°; O1-C2-C9-C10 -66°; C2 on C9 axial; C17 on C9 equatorial; C15 on C14 axial, 3.40
3: H18-O1-C2-C3 179°; O1-C2-C3-C4 36°; O1-C2-C9-C10 -60°; C2 on C9 equatorial; C17 on C9 axial; C15 on C14 equatorial, 5.51
4: H18-O1-C2-C3 53°; O1-C2-C3-C4 39°; O1-C2-C9-C10 165°; C2 on C9 equatorial; C17 on C9 axial; C15 on C14 equatorial, 5.97
5: H18-O1-C2-C3 48°; O1-C2-C3-C4 39°; O1-C2-C9-C10 178°, 9.10

O[C@@H](c1ccccc1)[C@@]12CCCC[C@H]1CCC2

1: H18-O1-C2-C3 50°; O1-C2-C3-C4 40°; O1-C2-C9-C10 -66°; C2 on C9 axial; C17 on C9 equatorial; C15 on C14 equatorial, 0.00
2: H18-O1-C2-C3 45°; O1-C2-C3-C4 42°; O1-C2-C9-C10 59°; C2 on C9 axial; C17 on C9 equatorial; C15 on C14 equatorial, 0.28
3: H18-O1-C2-C3 176°; O1-C2-C3-C4 42°; O1-C2-C9-C10 62°; C2 on C9 axial; C17 on C9 equatorial; C15 on C14 equatorial, 6.57

O[C@@H](c1ccccc1)[C@]12CCCC[C@@H]1CCC2

1: H18-O1-C2-C3 51°; O1-C2-C3-C4 34°; O1-C2-C9-C10 172°; C2 on C9 axial; C17 on C9 equatorial; C15 on C14 equatorial, 0.00
2: H18-O1-C2-C3 171°; O1-C2-C3-C4 34°; O1-C2-C9-C10 173°; C2 on C9 axial; C17 on C9 equatorial; C15 on C14 equatorial, 6.54
3: H18-O1-C2-C3 48°; O1-C2-C3-C4 35°; O1-C2-C9-C10 -61°; C2 on C9 axial; C17 on C9 equatorial; C15 on C14 equatorial, 11.39
4: H18-O1-C2-C3 47°; O1-C2-C3-C4 -140°; O1-C2-C9-C10 57°; C2 on C9 axial; C17 on C9 equatorial; C15 on C14 equatorial, 15.77